Electron affinities of radicals, computed (isolated molecules, 298.15 K, from a machine-learned potential, ±3 kJ/mol)

radical,anion,electron affinity (kJ/mol)
[CH2]C(=O)OCNS(=O)(=O)c1ccccc1,[CH2-]C(=O)OCNS(=O)(=O)c1ccccc1,239
CC(=O)OC[N]S(=O)(=O)c1ccccc1,CC(=O)OC[N-]S(=O)(=O)c1ccccc1,348